**Vibrations (calculated, gas phase, harmonic)**

NC(=O)c1ccc2ccc([N+](=O)[O-])nc2c1, C10H7N3O3:

Harmonic vibrations (cm^-1): 23, 48, 82, 103, 124, 215, 235, 262, 301, 316, 369, 377, 407, 464, 485, 522, 547, 568, 595, 617, 633, 645, 711, 748, 768, 792, 802, 838, 840, 880, 925, 962, 968, 998, 1007, 1091, 1109, 1140, 1161, 1180, 1220, 1279, 1311, 1365, 1379, 1396, 1419, 1472, 1475, 1539, 1606, 1627, 1630, 1648, 1671, 1758, 3187, 3194, 3201, 3218, 3252, 3607, 3741
Zero-point energy: 431.0 kJ/mol
Entropy at 298.15 K (vibrations below 60 cm^-1 counted as 60): 471.4 J/(mol K)
Rotational constants (GHz): 1.336, 0.277, 0.230

COC(=O)[C@H]1C=CCC[C@H]1c1ccco1, C12H14O3:

Harmonic vibrations (cm^-1): 34, 56, 76, 97, 107, 146, 158, 184, 242, 254, 286, 321, 361, 398, 465, 518, 557, 609, 622, 660, 700, 716, 747, 785, 809, 830, 875, 880, 899, 904, 931, 944, 973, 994, 998, 1036, 1049, 1064, 1093, 1108, 1117, 1166, 1183, 1186, 1207, 1216, 1217, 1234, 1251, 1268, 1306, 1319, 1347, 1368, 1379, 1393, 1428, 1439, 1479, 1480, 1495, 1496, 1508, 1550, 1635, 1706, 1792, 3008, 3021, 3036, 3064, 3069, 3071, 3097, 3146, 3162, 3179, 3193, 3256, 3267, 3291
Zero-point energy: 631.1 kJ/mol
Entropy at 298.15 K (vibrations below 60 cm^-1 counted as 60): 485.6 J/(mol K)
Rotational constants (GHz): 0.740, 0.617, 0.431

COC(=O)[C@H]1C=CCC[C@@H]1c1ccco1, C12H14O3:

Harmonic vibrations (cm^-1): 31, 37, 58, 83, 114, 123, 158, 191, 239, 244, 271, 314, 357, 397, 437, 478, 542, 611, 648, 696, 706, 720, 746, 779, 804, 823, 878, 882, 899, 906, 926, 950, 978, 990, 1007, 1029, 1055, 1061, 1096, 1111, 1117, 1180, 1182, 1186, 1207, 1218, 1228, 1245, 1254, 1281, 1289, 1320, 1335, 1377, 1386, 1397, 1420, 1425, 1478, 1485, 1496, 1501, 1508, 1552, 1644, 1703, 1793, 3020, 3044, 3044, 3066, 3069, 3071, 3098, 3148, 3157, 3178, 3180, 3258, 3269, 3290
Zero-point energy: 630.9 kJ/mol
Entropy at 298.15 K (vibrations below 60 cm^-1 counted as 60): 492.2 J/(mol K)
Rotational constants (GHz): 0.701, 0.564, 0.359

CSC(=N)CN, C3H8N2S:

Harmonic vibrations (cm^-1): 87, 107, 150, 198, 226, 307, 377, 482, 510, 738, 759, 843, 907, 949, 984, 991, 1011, 1111, 1180, 1301, 1348, 1358, 1418, 1463, 1480, 1493, 1654, 1672, 3013, 3064, 3084, 3164, 3167, 3426, 3525, 3616
Zero-point energy: 306.0 kJ/mol
Entropy at 298.15 K (vibrations below 60 cm^-1 counted as 60): 361.0 J/(mol K)
Rotational constants (GHz): 6.941, 1.670, 1.383

O=C(Nc1ccn[nH]1)c1ccnc(C#Cc2ccnnc2)c1, C15H10N6O:

Harmonic vibrations (cm^-1): 12, 22, 22, 47, 52, 77, 92, 128, 138, 177, 205, 257, 266, 296, 330, 369, 370, 373, 419, 457, 488, 502, 542, 548, 575, 578, 603, 670, 675, 683, 717, 740, 749, 759, 762, 767, 788, 868, 884, 886, 891, 903, 933, 948, 956, 996, 1003, 1004, 1009, 1047, 1057, 1069, 1112, 1113, 1117, 1136, 1169, 1196, 1251, 1253, 1280, 1310, 1314, 1320, 1338, 1365, 1378, 1421, 1438, 1481, 1500, 1516, 1561, 1574, 1600, 1623, 1638, 1651, 1732, 2289, 3187, 3192, 3195, 3197, 3216, 3223, 3257, 3273, 3649, 3657
Zero-point energy: 612.7 kJ/mol
Entropy at 298.15 K (vibrations below 60 cm^-1 counted as 60): 579.7 J/(mol K)
Rotational constants (GHz): 0.512, 0.098, 0.083

OC[C@H]1N[C@H]1Cc1ccccc1, C10H13NO:

Harmonic vibrations (cm^-1): 27, 58, 89, 125, 207, 222, 310, 341, 367, 387, 414, 454, 491, 535, 600, 628, 714, 750, 799, 822, 842, 863, 911, 936, 971, 990, 1002, 1008, 1018, 1023, 1050, 1083, 1085, 1106, 1154, 1175, 1182, 1200, 1202, 1232, 1255, 1261, 1289, 1326, 1340, 1362, 1368, 1411, 1438, 1477, 1487, 1492, 1522, 1533, 1632, 1653, 3008, 3042, 3091, 3096, 3142, 3158, 3167, 3173, 3188, 3198, 3210, 3471, 3794
Zero-point energy: 562.0 kJ/mol
Entropy at 298.15 K (vibrations below 60 cm^-1 counted as 60): 430.8 J/(mol K)
Rotational constants (GHz): 1.675, 0.634, 0.527